## Computed bond dissociation enthalpies (gas phase, 298.15 K, machine-learned potential, ±0.4 kcal/mol)

### CC(=S)S(C)=O

bond	radicals formed	bond dissociation enthalpy (kcal/mol)
C-H	[CH2]S(=O)C(C)=S + hydrogen atom, [H]	101.3
C-C	methyl radical, [CH3] + CS(=O)[C]=S	86.9
C-H	[CH2]C(=S)S(C)=O + hydrogen atom, [H]	82.5
C-S	CC(=S)[S]=O + methyl radical, [CH3]	48.2
C-S	C[C]=S + C[S]=O	47.0

### C=C(O)CN(C)C

bond	radicals formed	bond dissociation enthalpy (kcal/mol)
C-H	[CH]=C(O)CN(C)C + hydrogen atom, [H]	115.0
C-O	C=[C]CN(C)C + hydroxyl radical, [OH]	113.1
C-H	[CH2]N(C)CC(=C)O + hydrogen atom, [H]	96.4
C-C	C=[C]O + [CH2]N(C)C	96.2
O-H	C=C([O])CN(C)C + hydrogen atom, [H]	87.4
C-H	C=C(O)[CH]N(C)C + hydrogen atom, [H]	86.1
C-N	C=C(O)C[N]C + methyl radical, [CH3]	80.1
C-N	[CH2]C(=C)O + C[N]C	70.0

### C#Cc1ccoc1Br

bond	radicals formed	bond dissociation enthalpy (kcal/mol)
C-C	[C]#C + Brc1[c]cco1	147.7
C-H	[C]#Cc1ccoc1Br + hydrogen atom, [H]	129.4
C-H	C#Cc1[c]coc1Br + hydrogen atom, [H]	120.9
C-H	C#Cc1c[c]oc1Br + hydrogen atom, [H]	120.6
C-Br	C#Cc1[c]occ1 + bromine atom, [Br]	86.8

### CC(C)C1CCSC1

bond	radicals formed	bond dissociation enthalpy (kcal/mol)
C-H	[CH2]C(C)C1CCSC1 + hydrogen atom, [H]	101.8
C-H	CC(C)C1[CH]CSC1 + hydrogen atom, [H]	98.6
C-H	C[C](C)C1CCSC1 + hydrogen atom, [H]	97.1
C-H	CC(C)[C]1CCSC1 + hydrogen atom, [H]	97.0
C-H	CC(C)C1[CH]SCC1 + hydrogen atom, [H]	91.1
C-H	CC(C)C1C[CH]SC1 + hydrogen atom, [H]	91.0
C-C	methyl radical, [CH3] + C[CH]C1CCSC1	88.0
C-C	isopropyl radical, C[CH]C + [CH]1CCSC1	85.9

### C=CCSC[N+](=O)[O-]

bond	radicals formed	bond dissociation enthalpy (kcal/mol)
C-H	[CH]=CCSC[N+](=O)[O-] + hydrogen atom, [H]	112.0
C-H	C=[C]CSC[N+](=O)[O-] + hydrogen atom, [H]	109.5
C-C	vinyl radical, [CH]=C + [CH2]SC[N+](=O)[O-]	97.1
C-H	C=CCS[CH][N+](=O)[O-] + hydrogen atom, [H]	91.3
C-H	C=C[CH]SC[N+](=O)[O-] + hydrogen atom, [H]	85.2
C-S	C=CC[S] + [CH2][N+](=O)[O-]	74.8
C-S	allyl radical, [CH2]C=C + O=[N+]([O-])C[S]	63.5
C-N	[CH2]SCC=C + O=[N+][O-]	53.5

### C=C(O)C1CC1

bond	radicals formed	bond dissociation enthalpy (kcal/mol)
C-H	[CH]=C(O)C1CC1 + hydrogen atom, [H]	113.1
C-C	C=[C]O + [CH]1CC1	110.0
C-H	C=C(O)C1[CH]C1 + hydrogen atom, [H]	109.2
C-O	C=[C]C1CC1 + hydroxyl radical, [OH]	107.3
C-H	C=C(O)[C]1CC1 + hydrogen atom, [H]	96.7
O-H	C=C([O])C1CC1 + hydrogen atom, [H]	80.9

### NCCNC(=O)C(N)S

bond	radicals formed	bond dissociation enthalpy (kcal/mol)
N-H	NCC[N]C(=O)C(N)S + hydrogen atom, [H]	109.3
N-H	[NH]C(S)C(=O)NCCN + hydrogen atom, [H]	101.7
N-H	[NH]CCNC(=O)C(N)S + hydrogen atom, [H]	101.4
C-N	[CH2]CN + [NH]C(=O)C(N)S	100.7
C-N	[NH]CCN + NC(S)[C]=O	99.9
C-H	NC[CH]NC(=O)C(N)S + hydrogen atom, [H]	92.2
C-H	N[CH]CNC(=O)C(N)S + hydrogen atom, [H]	91.0
S-H	NCCNC(=O)C(N)[S] + hydrogen atom, [H]	88.6
C-N	amino radical, [NH2] + [CH2]CNC(=O)C(N)S	87.5
C-H	NCCNC(=O)[C](N)S + hydrogen atom, [H]	81.1
C-C	NCCN[C]=O + N[CH]S	78.7
C-C	[CH2]N + [CH2]NC(=O)C(N)S	77.1
C-N	NCCNC(=O)[CH]S + amino radical, [NH2]	73.5
C-S	N[CH]C(=O)NCCN + sulfanyl radical, [SH]	58.8

### CC(=O)COCN

bond	radicals formed	bond dissociation enthalpy (kcal/mol)
N-H	CC(=O)COC[NH] + hydrogen atom, [H]	102.3
C-H	[CH2]C(=O)COCN + hydrogen atom, [H]	95.6
C-H	CC(=O)CO[CH]N + hydrogen atom, [H]	95.0
C-N	[CH2]OCC(C)=O + amino radical, [NH2]	88.5
C-C	methyl radical, [CH3] + NCOC[C]=O	84.5
C-O	CC(=O)C[O] + [CH2]N	83.1
C-H	CC(=O)[CH]OCN + hydrogen atom, [H]	82.0
C-C	acetyl radical, C[C]=O + [CH2]OCN	78.5
C-O	[CH2]C(C)=O + NC[O]	78.0